## Computed conformers (isolated molecules, atoms numbered as in the SMILES, hydrogens last, ±0.1 kcal/mol)

### CP(C)C(O)(O)CCC(=O)O

conformer: shape | ΔE (kcal/mol)
- 1: C1-P2-C4-O5 172°; P2-C4-O5-H18 58°; P2-C4-O6-H19 166°; P2-C4-C7-C8 156°; C4-C7-C8-C9 69°; hydrogen bond O6-H···O10 1.82 Å | 0.00
- 2: C1-P2-C4-O5 -171°; P2-C4-O5-H18 71°; P2-C4-O6-H19 164°; P2-C4-C7-C8 151°; C4-C7-C8-C9 67°; hydrogen bond O6-H···O10 1.83 Å | 0.08
- 3: C1-P2-C4-O5 -44°; P2-C4-O5-H18 -70°; P2-C4-O6-H19 -156°; P2-C4-C7-C8 68°; C4-C7-C8-C9 83°; hydrogen bond O6-H···O10 1.98 Å | 0.27
- 4: C1-P2-C4-O5 -153°; P2-C4-O5-H18 71°; P2-C4-O6-H19 159°; P2-C4-C7-C8 -70°; C4-C7-C8-C9 -77°; hydrogen bond O6-H···O10 2.05 Å | 2.31
- 5: C1-P2-C4-O5 -32°; P2-C4-O5-H18 159°; P2-C4-O6-H19 71°; P2-C4-C7-C8 -66°; C4-C7-C8-C9 -74°; hydrogen bond O5-H···O10 2.12 Å | 2.31

### C#C[C@@H](C=C)O/C=C/C(=O)O

- 1: C2-C3-C4-C5 -5°; C2-C3-O6-C7 73°; C3-O6-C7-C8 -3°; C7-C8-C9-O10 0°; C8-C9-O11-H19 -180° | 0.00
- 2: C2-C3-C4-C5 -118°; C2-C3-O6-C7 72°; C3-O6-C7-C8 -2°; C7-C8-C9-O10 0°; C8-C9-O11-H19 -180° | 0.26
- 3: C2-C3-C4-C5 -2°; C2-C3-O6-C7 -61°; C3-O6-C7-C8 179°; C7-C8-C9-O10 -1°; C8-C9-O11-H19 -180° | 0.69
- 4: C2-C3-C4-C5 126°; C2-C3-O6-C7 72°; C3-O6-C7-C8 -2°; C7-C8-C9-O10 -179°; C8-C9-O11-H19 180° | 0.83
- 5: C2-C3-C4-C5 -2°; C2-C3-O6-C7 -62°; C3-O6-C7-C8 179°; C7-C8-C9-O10 179°; C8-C9-O11-H19 180° | 1.06

### C#C[C@@H](C=C)O/C=C\C(=O)O

- 1: C2-C3-C4-C5 -2°; C2-C3-O6-C7 -59°; C3-O6-C7-C8 -176°; C7-C8-C9-O10 2°; C8-C9-O11-H19 -180° | 0.00
- 2: C2-C3-C4-C5 124°; C2-C3-O6-C7 62°; C3-O6-C7-C8 175°; C7-C8-C9-O10 0°; C8-C9-O11-H19 -180° | 0.09
- 3: C2-C3-C4-C5 -2°; C2-C3-O6-C7 -61°; C3-O6-C7-C8 -177°; C7-C8-C9-O10 180°; C8-C9-O11-H19 180° | 0.28
- 4: C2-C3-C4-C5 -4°; C2-C3-O6-C7 68°; C3-O6-C7-C8 -167°; C7-C8-C9-O10 -177°; C8-C9-O11-H19 0° | 0.55
- 5: C2-C3-C4-C5 -7°; C2-C3-O6-C7 64°; C3-O6-C7-C8 177°; C7-C8-C9-O10 178°; C8-C9-O11-H19 180° | 0.86